Computed positions (Å), a relaxed molecule. Atoms in no particular order

{"atoms": ["C", "O", "C", "H", "O", "O", "C", "H", "H", "C", "H", "H", "C", "H", "H", "H", "H", "C", "H", "O", "O", "H", "C", "S", "H", "C"],
 "positions": [[1.768, 0.967, -0.294], [0.764, 0.364, -1.048], [1.787, 0.42, 1.132], [1.603, 2.051, -0.21], [-4.547, -0.886, 0.759], [1.127, -0.495, 1.543], [3.279, 0.007, -2.033], [-3.221, -1.315, -1.489], [3.949, 1.182, -0.419], [-2.222, -1.593, 1.688], [-2.41, -2.596, 1.313], [-1.169, -1.331, 1.61], [-1.492, -0.099, -1.386], [-0.689, 1.838, -1.005], [2.44, -0.449, -2.535], [2.636, 0.711, 2.772], [4.266, -0.134, -2.448], [-0.538, 0.802, -0.676], [-2.568, -1.501, 2.714], [2.657, 1.109, 1.892], [-2.849, 0.875, 1.203], [-0.673, 0.768, 0.402], [-2.593, -0.666, -0.895], [-3.184, -0.447, 0.753], [-1.229, -0.311, -2.416], [3.11, 0.728, -0.93]]}

Bonds of each atom but hydrogen, with their lengths:
C1: O2 1.393, C3 1.527, H4 1.100, C26 1.504
O2: C1 1.393, C18 1.423
C3: C1 1.527, O6 1.201, O20 1.345
O5: S24 1.432
O6: C3 1.201
C7: H15 1.079, H17 1.080, C26 1.329
C10: H11 1.087, H12 1.088, H19 1.087, S24 1.764
C13: C18 1.492, C23 1.332, H25 1.084
C18: O2 1.423, C13 1.492, H14 1.097, H22 1.087
O20: C3 1.345, H16 0.966
O21: S24 1.436
C23: H8 1.081, C13 1.332, S24 1.764
S24: O5 1.432, C10 1.764, O21 1.436, C23 1.764
C26: C1 1.504, C7 1.329, H9 1.082

Double bonds: C3=O6, O5=S24, C7=C26, C13=C23, O21=S24

SMILES: C=C[C@@H](OC/C=C\S(C)(=O)=O)C(=O)O

Atoms in the order of the SMILES: C7, C26, C1, O2, C18, C13, C23, S24, C10, O5, O21, C3, O6, O20